## Calculated geometry (isolated molecules, Å, at the energy minimum)

26
C7H12F3NO2Si
C 1.3762 0.8237 1.9415
C 0.9040 -1.9239 -4.1163
H -0.9452 -0.0482 4.0888
H -0.6126 -1.4959 3.1414
O -1.1642 1.1855 -1.6306
H -0.2003 -1.3277 0.1425
C 1.3024 -0.3981 -2.4082
F -0.0776 -2.6235 -4.6365
H 2.3264 -0.4608 -2.7531
F 1.4312 -1.1443 -5.0552
H 1.5830 1.3581 2.8701
C -1.3683 2.1643 1.6606
H -2.1812 -0.6977 3.0135
H -1.2317 2.7321 2.5822
Si -0.4551 0.5450 1.7406
C -0.7727 -0.3990 0.1205
H -2.4375 2.0063 1.5163
H -1.8380 -0.6252 0.0735
F 1.8616 -2.7563 -3.7089
H 1.9196 -0.1218 1.9719
C -0.4225 0.4138 -1.0759
H -1.0125 2.7742 0.8297
H 1.7762 1.4106 1.1147
N 0.9490 0.3324 -1.4590
C -1.1097 -0.5251 3.1212
O 0.3995 -1.1984 -3.0855

Structure: C[Si](C)(C)CC(=O)/N=C\OC(F)(F)F

23
C6H13NOSSi
H 0.2148 -2.0673 2.7449
O 1.6734 1.9045 -0.3332
H -0.6183 -0.6702 -1.8474
S -1.6486 4.0384 -2.2407
H 0.9164 0.7640 1.8680
H 2.5736 -1.5638 0.8562
H 1.9534 -2.5489 -0.4699
H -0.8192 0.9206 1.4599
C -0.9673 -1.2686 -1.0054
C 0.5359 1.6258 -0.0210
H -1.4427 -1.9054 2.1614
H -2.5156 3.0188 -2.1880
H 2.3233 -0.8396 -0.7293
H -1.9749 -0.9323 -0.7590
C -0.4484 3.2583 -1.2618
H -0.4283 -3.2256 1.5830
H -1.0254 -2.3090 -1.3296
C 1.9179 -1.5576 -0.0155
Si 0.1742 -1.1083 0.4587
C 0.1736 0.6894 1.0738
C -0.4264 -2.1726 1.8688
N -0.6006 2.1017 -0.7513
H 0.4591 3.8477 -1.1225

Structure: C[Si](C)(C)CC(=O)/N=C/S

25
C6H15NOSi2
O -0.5872 -2.3179 0.5117
H -1.8080 2.7205 -1.3665
H 1.1063 2.0725 -0.5069
H -2.2956 -0.4324 0.0217
Si -0.6011 0.5563 -1.4623
H -1.4248 2.2828 -3.0297
N 0.6048 -0.6753 1.6046
C -1.2905 -0.0508 0.2017
H 0.0525 -1.6911 -2.2554
C -1.7593 1.8877 -2.0694
H -1.3296 0.7998 0.8836
H 1.5199 1.6066 -2.1594
Si 2.1579 -0.7712 3.8721
H -0.1891 -0.5870 -3.6143
H -2.7701 1.5003 -2.2033
C 0.7537 -1.2705 2.7279
H 1.5827 -0.1798 5.0956
C -0.5754 -0.8863 -2.6389
H -1.5771 -1.2930 -2.7824
H 0.0576 -2.0721 3.0050
H 2.9166 -1.9800 4.2451
C 1.1122 1.2427 -1.2147
H 3.0179 0.1994 3.1799
C -0.4611 -1.1432 0.7754
H 1.7866 0.4822 -0.8212

Structure: C[Si](C)(C)CC(=O)/N=C/[SiH3]

35
C14H19NO
H 4.2552 0.5933 3.3476
C -3.3015 -0.8285 -3.1800
C -0.8615 0.1574 -2.2827
C -1.2424 0.3308 -3.6004
C 1.3240 -0.8609 2.2846
C -0.0748 -0.4657 1.8943
C 1.6411 0.9320 4.0293
H 0.0843 0.5340 -1.9198
H 2.6177 0.9879 0.7133
C -2.8656 0.0490 -5.5032
C 3.6012 -0.2070 2.9987
H -2.0630 -1.2347 0.6384
H 2.2727 1.7607 4.3525
H 1.6205 0.1885 4.8272
H -3.5827 -1.5278 -1.1681
C -2.4685 -0.1576 -4.0702
H 4.0329 -0.6254 2.0884
H 3.5867 -0.9879 3.7605
C 2.1956 0.3306 2.7407
H -2.9403 1.1117 -5.7335
H -4.2521 -1.2122 -3.5256
C -1.3450 -0.7004 0.0103
H -0.5849 0.8530 -4.2838
H 1.2772 1.8429 1.4708
H 1.2477 -1.5737 3.1067
C -1.7065 -0.5151 -1.3928
H 0.6268 1.3034 3.8939
N -0.2498 -0.2636 0.5031
H -2.1251 -0.3803 -6.1776
C -2.9251 -1.0076 -1.8529
H 2.9344 2.2006 1.9619
H 1.8050 -1.3451 1.4337
H -3.8274 -0.4124 -5.7154
C 2.2570 1.4026 1.6552
O -0.9638 -0.2725 2.6949

Structure: Cc1ccc(/C=N/C(=O)CC(C)(C)C)cc1

27
C11H12N2O2
O -1.8767 2.2578 -1.8645
C 2.3132 -0.5158 0.7625
C -0.2202 0.0461 1.7193
H 3.3052 -0.7346 0.3883
H -0.8775 0.3891 -3.8446
N -3.1215 0.3748 -2.0566
H 0.1094 0.8955 -2.4824
H 3.0332 0.3562 2.5806
C 1.4589 -1.4277 -1.3390
H 2.4795 -1.7728 -1.4933
H 1.6129 1.5563 4.1461
O -1.5792 -1.8919 -2.3025
C -1.9767 1.0833 -2.1640
H -1.2135 0.2581 2.0921
H -3.0966 -0.6241 -2.1857
C 0.8902 0.3889 2.4942
H 0.5031 0.2661 4.5976
C -0.7839 0.3418 -2.7567
H -0.1182 1.7258 3.8380
H -3.9116 0.8284 -1.6362
C -0.6407 -1.1250 -2.3949
H -0.9604 -0.8377 -0.0714
C 2.1596 0.0981 1.9972
C -0.0754 -0.5611 0.4823
N 0.6718 -1.5598 -2.3304
C 1.2012 -0.8401 -0.0183
C 0.7140 1.0243 3.8424

Structure: Cc1ccc(/C=N\C(=O)CC(N)=O)cc1